Reaction thermochemistry, computed (gas phase, 298.15 K, ±0.02 eV)

| reaction | type | ΔH (eV) | ΔG (eV) |
| --- | --- | --- | --- |
| CP(C)CC(F)CCl -> C=C(F)CP(C)C + hydrogen chloride, Cl | loss of hydrogen chloride | 0.512 | 0.062 |
| CP(C)CC(F)CCl + chlorine, ClCl -> CP(C)C(Cl)C(F)CCl + hydrogen chloride, Cl | chlorination of a saturated carbon | -1.234 | -1.191 |
| CP(C)CC(F)CCl + methane, C -> chloroethane, CCCl + CP(C)CCF | exchange of groups with methane | 0.252 | 0.137 |
| CP(C)CC(F)CCl + methane, C -> CCP(C)C + FCCCl | exchange of groups with methane | 0.328 | 0.215 |
| CP(C)CC(F)CCl + water, O -> CP(C)CC(F)CO + hydrogen chloride, Cl | exchange of chlorine for hydroxyl | 0.198 | 0.228 |
| CP(C)CC(F)CCl + chlorine, ClCl -> CP(C)CC(F)(Cl)CCl + hydrogen chloride, Cl | chlorination of a saturated carbon | -1.368 | -1.318 |